## Isomers of C6H10O4S2 (computed, isolated molecules, 298.15 K, ±2 kJ/mol)

isomer: ΔH relative to the lowest isomer listed (kJ/mol)
CS[C@H]1C(=O)OC[C@@H]1S(C)(=O)=O: 74
COC(=O)CSC(=O)C[S@](C)=O: 107
CS(=O)(=O)CSC(=O)C[C@H]1CO1: 195
CC(=O)OCSSCOC(C)=O: 0